# Computed isomers (gas phase, 298.15 K, ±1 kJ/mol)

## C11H11ClO

isomer: enthalpy above the lowest of these (kJ/mol)
- O=C[C@H](/C=C\CCl)c1ccccc1: 6.3
- O=C[C@H](/C=C/CCl)c1ccccc1: 0.0

## C10H13NOS

- c1scc2c1C[C@H]1CCNC[C@H]1O2: 14.2
- c1scc2c1C[C@H]1CCNC[C@@H]1O2: 0.0

## C6H7ClF2O2

- O=C(/C=C\CCl)OCC(F)F: 6.5
- O=C(/C=C/CCl)OCC(F)F: 0.0

## C9H12O2

- C#C[C@@H]1CC[C@H](C(=O)O)CC1: 1.1
- C#C[C@@H]1CC[C@@H](C(=O)O)CC1: 0.0

## C4H10O2SSi

- C[S@](=O)/C=C(/O)C[SiH3]: 29.6
- C[S@](=O)/C=C(\O)C[SiH3]: 0.0

## C11H14N2O

- NC[C@H]1NC(=O)[C@H]1Cc1ccccc1: 7.5
- NC[C@H]1NC(=O)[C@@H]1Cc1ccccc1: 0.0

## C9H7F2N3O2S

- N#C[C@](O)(C(F)F)[C@@H](C#Cc1ncns1)CO: 0.3
- N#C[C@](O)(C(F)F)[C@H](C#Cc1ncns1)CO: 0.0

## C9H12F4O4

- COC(=O)C(F)(F)CO[C@H]1C[C@@H](F)[C@H](O)[C@H]1F: 9.4
- COC(=O)C(F)(F)CO[C@H]1C[C@H](F)[C@H](O)[C@H]1F: 3.6
- COC(=O)C(F)(F)CO[C@H]1C[C@H](F)[C@@H](O)[C@@H]1F: 1.1
- COC(=O)C(F)(F)CO[C@H]1C[C@H](F)[C@H](O)[C@@H]1F: 0.0